# Calculated conformers (isolated molecules, atoms numbered as in the SMILES, hydrogens last, machine-learned potential, ±0.4 kJ/mol)

## CCN1CCN(C(C)=O)CC1

| conformer | shape | energy above the lowest (kJ/mol) |
| --- | --- | --- |
| 1 | C1-C2-N3-C4 170°; C5-N6-C7-C8 7° | 0.0 |
| 2 | C1-C2-N3-C4 170°; C5-N6-C7-C8 -177° | 0.0 |
| 3 | C1-C2-N3-C4 63°; C5-N6-C7-C8 -4° | 4.7 |
| 4 | C1-C2-N3-C4 63°; C5-N6-C7-C8 -179° | 24.0 |
| 5 | C1-C2-N3-C4 171°; C5-N6-C7-C8 -1° | 26.2 |

## CCN1CCN(C(N)=O)CC1

| conformer | shape | energy above the lowest (kJ/mol) |
| --- | --- | --- |
| 1 | C1-C2-N3-C4 -171°; C5-N6-C7-N8 168°; N6-C7-N8-H21 -171° | 0.0 |
| 2 | C1-C2-N3-C4 63°; C5-N6-C7-N8 -6°; N6-C7-N8-H21 38° | 4.8 |
| 3 | C1-C2-N3-C4 -170°; C5-N6-C7-N8 6°; N6-C7-N8-H21 29° | 21.2 |
| 4 | C1-C2-N3-C4 171°; C5-N6-C7-N8 6°; N6-C7-N8-H21 35° | 23.5 |
| 5 | C1-C2-N3-C4 172°; C5-N6-C7-N8 -166°; N6-C7-N8-H21 -165° | 25.2 |

## CCN1CCN(C=O)CC1

| conformer | shape | energy above the lowest (kJ/mol) |
| --- | --- | --- |
| 1 | C1-C2-N3-C4 -69°; C5-N6-C7-O8 -178° | 0.0 |
| 2 | C1-C2-N3-C4 64°; C5-N6-C7-O8 3° | 4.3 |
| 3 | C1-C2-N3-C4 67°; C5-N6-C7-O8 -178° | 14.7 |
| 4 | C1-C2-N3-C4 -71°; C5-N6-C7-O8 -178° | 25.0 |
| 5 | C1-C2-N3-C4 62°; C5-N6-C7-O8 176° | 29.5 |

## CCN1CCN(CO)CC1

| conformer | shape | energy above the lowest (kJ/mol) |
| --- | --- | --- |
| 1 | C1-C2-N3-C4 68°; C5-N6-C7-O8 168°; N6-C7-O8-H22 -52°; C2 on N3 equatorial; C7 on N6 equatorial | 0.0 |
| 2 | C1-C2-N3-C4 69°; C5-N6-C7-O8 -60°; N6-C7-O8-H22 -74°; C2 on N3 equatorial; C7 on N6 equatorial | 0.6 |
| 3 | C1-C2-N3-C4 68°; C5-N6-C7-O8 -64°; N6-C7-O8-H22 -179°; C2 on N3 equatorial; C7 on N6 equatorial | 4.9 |
| 4 | C1-C2-N3-C4 -64°; C5-N6-C7-O8 69°; N6-C7-O8-H22 52°; C2 on N3 equatorial; C7 on N6 equatorial | 5.0 |
| 5 | C1-C2-N3-C4 -63°; C5-N6-C7-O8 -64°; N6-C7-O8-H22 178°; C2 on N3 equatorial; C7 on N6 equatorial | 10.1 |

## CCN1CCN(Cc2ccccc2)CC1

| conformer | shape | energy above the lowest (kJ/mol) |
| --- | --- | --- |
| 1 | C1-C2-N3-C4 -170°; C5-N6-C7-C8 -171°; N6-C7-C8-C9 -133°; C2 on N3 equatorial; C7 on N6 equatorial | 0.0 |
| 2 | C1-C2-N3-C4 -68°; C5-N6-C7-C8 -172°; N6-C7-C8-C9 53°; C2 on N3 equatorial; C7 on N6 equatorial | 0.0 |
| 3 | C1-C2-N3-C4 -67°; C5-N6-C7-C8 170°; N6-C7-C8-C9 127°; C2 on N3 equatorial; C7 on N6 axial | 13.6 |
| 4 | C1-C2-N3-C4 -68°; C5-N6-C7-C8 65°; N6-C7-C8-C9 -125°; C2 on N3 equatorial; C7 on N6 axial | 13.6 |
| 5 | C1-C2-N3-C4 167°; C5-N6-C7-C8 64°; N6-C7-C8-C9 -89°; C2 on N3 axial; C7 on N6 equatorial | 19.3 |

## CCN1CCN(N)CC1

| conformer | shape | energy above the lowest (kJ/mol) |
| --- | --- | --- |
| 1 | C1-C2-N3-C4 67°; C5-N6-N7-H19 76°; C2 on N3 equatorial; N7 on N6 equatorial | 0.0 |
| 2 | C1-C2-N3-C4 -63°; C5-N6-N7-H19 -81°; C2 on N3 equatorial; N7 on N6 equatorial | 5.2 |
| 3 | C1-C2-N3-C4 67°; C5-N6-N7-H19 177°; C2 on N3 equatorial; N7 on N6 equatorial | 10.5 |
| 4 | C1-C2-N3-C4 -170°; C5-N6-N7-H19 -33°; C2 on N3 equatorial; N7 on N6 axial | 11.8 |
| 5 | C1-C2-N3-C4 63°; C5-N6-N7-H19 154°; C2 on N3 equatorial; N7 on N6 axial | 17.2 |